# Computed isomers (isolated molecules, 298.15 K)

## C12H11NOS (±0.7 kcal/mol)

{"isomer": "CSc1ccc2ccc(C(C)=O)cc2n1", "delta_h_relative_to_the_lowest_isomer_listed_kcal_per_mol": 0.0}
{"isomer": "C[S@](=O)c1cccc(-c2ccncc2)c1", "delta_h_relative_to_the_lowest_isomer_listed_kcal_per_mol": 28.0}

## C12H10FNO2 (±0.3 kcal/mol)

{"isomer": "N#Cc1ccc([C@H](O)/C=C\\C(=O)CF)cc1", "delta_h_relative_to_the_lowest_isomer_listed_kcal_per_mol": 0.0}
{"isomer": "N#Cc1ccc([C@H](O)/C=C/C(=O)CF)cc1", "delta_h_relative_to_the_lowest_isomer_listed_kcal_per_mol": 0.2}

## C7H15NO2S2 (±0.2 kcal/mol)

{"isomer": "CC(C)[C@H]1CC[C@@H](S(N)(=O)=O)S1", "delta_h_relative_to_the_lowest_isomer_listed_kcal_per_mol": 0.0}
{"isomer": "CC(C)[C@H]1CC[C@H](S(N)(=O)=O)S1", "delta_h_relative_to_the_lowest_isomer_listed_kcal_per_mol": 1.2}

## C9H9BrO (±0.2 kcal/mol)

{"isomer": "Br[C@H]1O[C@H]1Cc1ccccc1", "delta_h_relative_to_the_lowest_isomer_listed_kcal_per_mol": 0.0}
{"isomer": "Br[C@H]1O[C@@H]1Cc1ccccc1", "delta_h_relative_to_the_lowest_isomer_listed_kcal_per_mol": 0.2}